Reaction enthalpies from bond strengths, computed (gas phase, 298.15 K, bond dissociation enthalpies in kJ/mol, from a machine-learned potential, ±2 kJ/mol):

COCC(=O)OCN + CCl (chloromethane) → COC (dimethyl ether) + NCOC(=O)CCl: ΔH 13 kJ/mol
  broken: O-C in COCC(=O)OCN 332, C-Cl in CCl (chloromethane) 350
  formed: O-C in COC (dimethyl ether) 349, C-Cl in NCOC(=O)CCl 320